# Effects of one substituent (calculated, isolated molecules, 298.15 K, machine-learned potential, ±2 kJ/mol)

## Bond dissociation enthalpy

substituent	molecule	product	bond dissociation enthalpy (kJ/mol)
acetamido	CC(=O)Nc1cc(C(F)(F)F)[nH]n1	CC(=O)NC1=N[N]C(C(F)(F)F)=C1 + [H]	411
mercapto	FC(F)(F)c1cc(S)n[nH]1	FC(F)(F)C1=CC(S)=N[N]1 + [H]	417
hydroxy	Oc1cc(C(F)(F)F)[nH]n1	OC1=N[N]C(C(F)(F)F)=C1 + [H]	420
vinyl	C=Cc1cc(C(F)(F)F)[nH]n1	C=CC1=N[N]C(C(F)(F)F)=C1 + [H]	429
4-cyanophenyl	N#Cc1ccc(-c2cc(C(F)(F)F)[nH]n2)cc1	N#Cc1ccc(C2=N[N]C(C(F)(F)F)=C2)cc1 + [H]	436
ethynyl	C#Cc1cc(C(F)(F)F)[nH]n1	C#CC1=N[N]C(C(F)(F)F)=C1 + [H]	444
formyl	O=Cc1cc(C(F)(F)F)[nH]n1	O=CC1=N[N]C(C(F)(F)F)=C1 + [H]	467
methoxycarbonyl	COC(=O)c1cc(C(F)(F)F)[nH]n1	COC(=O)C1=N[N]C(C(F)(F)F)=C1 + [H]	472

## Deprotonation enthalpy

substituent	molecule	product	deprotonation enthalpy (kJ/mol)
acetyl	CC(=O)NC(=O)N[N+](=O)[O-]	CC(=O)NC(=O)[N-][N+](=O)[O-]	1337
hydroxy	O=C(NO)N[N+](=O)[O-]	O=C([N-][N+](=O)[O-])NO	1339
acetoxy	CC(=O)ONC(=O)N[N+](=O)[O-]	CC(=O)ONC(=O)[N-][N+](=O)[O-]	1339
propynyl	CC#CNC(=O)N[N+](=O)[O-]	CC#CNC(=O)[N-][N+](=O)[O-]	1353
4-aminophenyl	Nc1ccc(NC(=O)N[N+](=O)[O-])cc1	Nc1ccc(NC(=O)[N-][N+](=O)[O-])cc1	1365
dimethylphosphino	CP(C)NC(=O)N[N+](=O)[O-]	CP(C)NC(=O)[N-][N+](=O)[O-]	1366
H	NC(=O)N[N+](=O)[O-]	NC(=O)[N-][N+](=O)[O-]	1381
ethyl	CCNC(=O)N[N+](=O)[O-]	CCNC(=O)[N-][N+](=O)[O-]	1384

## Proton affinity

substituent	molecule	product	proton affinity (kJ/mol)
cyanomethyl	C=CCNC(=O)NCC#N	C=CCNC(=[OH+])NCC#N	890
methoxy	C=CCNC(=O)NOC	C=CCNC(=[OH+])NOC	900
fluoromethyl	C=CCNC(=O)NCF	C=CCNC(=[OH+])NCF	902
H	C=CCNC(N)=O	C=CCNC(N)=[OH+]	910
4-fluorophenyl	C=CCNC(=O)Nc1ccc(F)cc1	C=CCNC(=[OH+])Nc1ccc(F)cc1	922
2-thienyl	C=CCNC(=O)Nc1cccs1	C=CCNC(=[OH+])Nc1cccs1	927
isopropyl	C=CCNC(=O)NC(C)C	C=CCNC(=[OH+])NC(C)C	936
benzyl	C=CCNC(=O)NCc1ccccc1	C=CCNC(=[OH+])NCc1ccccc1	941